**Molecules heated until they break, 1.5 ps at each temperature, computed**

SMILES                                                                                                                    first breaks at (K)  bonds broken                     pieces
CC(C)(C)c1ccc(C2C(C#CBNO)C([SiH2][SiH2]C(F)(F)c3ccccc3)C2[N+](=O)[O-])cc1                                                 3200                 C–C and C–N                      C23H29BF2NOSi2 and NO2
C=Cc1csc(C=C)c1C=C                                                                                                        none up to 4000      none                             C10H10S
C/N=N/C(C)(C)C(F)(F)c1ccc2c(C(F)(F)C(C)(C)/N=N/C)cc(C(F)(F)C(C)(C)/N=N/C)c(C(F)(F)C(C)(C)/N=N/C)c2c1C(F)(F)C(C)(C)/N=N/C  2500                 8 C–N                            C31H36F10N2, 4 CH3 and 4 N2 (nitrogen)
CO/N=N/SS(=O)(=O)S/N=N/OC                                                                                                 1800                 2 N–O, N–S and S–S               2 CH3O, S2O2, N2S and N2
CC(C)(C)C(F)(F)C12C3C4C5C3C1([SiH3])C5C42                                                                                 4000                 5 C–C, C–F, C–H and 2 Si–H       C13H16F2Si and H2 (hydrogen)
O=C(O)N=Nc1ccc2c(c1)C1c3ccccc3C2(N=NC(=O)O)c2ccc(N=NC(=O)O)cc21                                                           2500                 4 C–N and C–O                    C21H12N2O2, CHO2, 2 N2 (nitrogen), CO (carbon monoxide) and HO
[SiH3]C#COc1cccc(OC#C[SiH3])c1OC#C[SiH3]                                                                                  4000                 2 Si–H                           C12H10O3Si3 and 2 H
CN[SiH](NC)NC                                                                                                             none up to 4000      none                             C3H13N3Si
O=[N+]([O-])C12CC(NO[SiH]([SiH3])ONC34CC([N+](=O)[O-])(C3)C4)(C1)C2                                                       2500                 2 C–C, C–N, N–H and N–O          C5H11N2O4Si2, C5H7N and NO2
Oc1ccc(NC23CC(C4COCCOC(C56CC(Nc7ccc(O)cc7)(C5)C6)CO4)(C2)C3)cc1                                                           3200                 3 C–C and 2 C–O                  C26H30N2O3 and 2 CH2O
C=COC(=O)S[SiH2]c1c([SiH2]S[SiH3])cc2ccc3cccc4ccc1c2c34                                                                   4000                 C–O, C–S, C–Si, 3 Si–H and S–Si  C18H16S2Si3, CO2 (carbon dioxide) and H2
BrC[SiH2]N([SiH2]CBr)[SiH2]CBr                                                                                            4000                 C–H and C–Si                     C2H9Br2NSi3, CH2Br and H


SMILES	first breaks at (K)	bonds broken	pieces
O=[N+]([O-])/C=C/OO[SiH](OO/C=C/[N+](=O)[O-])[Si](OO/C=C/[N+](=O)[O-])(OO/C=C/[N+](=O)[O-])OO/C=C/[N+](=O)[O-]	1000	2 O–O	C6H7N3O14Si2 and 2 C2H2NO3
O=S(=O)(SSSSNO)C1CC1	2500	N–O and S–S	C3H5O2S4 and H2NSO
O=CNNc1ccc(N=NC23CC(N=Nc4ccc(NNC=O)cc4)(C2)C3)cc1	2500	2 C–C, C–H, 2 C–N, N=N and N–N	C7H7N2O, C6H5N2, C5H6N, CHNO, N2 (nitrogen) and H
O=C(OB/C=C/F)C1CC(C(=O)OB/C=C/F)C1C(=O)OB/C=C/F	4000	C–F and C–H	C13H13B3F2O6 and HF (hydrogen fluoride)
CC(C)(Nc1ccc(N=Nc2ccc(C(=O)O)cc2)c2ccc(C34CC(C5CCCCC5)(C3)C4)cc12)C(F)(F)F	3200	2 C–C and 2 C–N	C25H29F3N, C7H5O2 and N2 (nitrogen)
Cl[SiH2][Si]([SiH2]Cl)([SiH2]Cl)[Si]([SiH2]Cl)([SiH2]Cl)[SiH2]Cl	4000	2 Cl–Si, 4 Si–H and 5 Si–Si	Si3H4Cl, Si2H2Cl, SiH3Cl, SiHCl, SiCl and 2 other small pieces
C=CC1CC(Br)C1	4000	Br–C, 2 C–C and C–H	C3H5, C3H3 and HBr (hydrogen bromide)
O=S(=O)(NOPP)NOPP	1800	N–O and N–S	P2H4NO, P2H3O and HNSO2
COOOC12C3C4C1C1(OOOC)C2C3(OOOC)C41OOOC	1000	3 C–C and 3 O–O	C9H7O6 and 3 CH3O2
CC(C)(N=[N+]=[N-])OBc1ccc(Cl)c(SSc2ccccc2)c1	3200	C–C, C–H, C–O and N=N	C12H10BClOS2, C3H5N and N2
O=CC#CC1CC(F)C1NNC12CC(SSc3ccccc3)(C1)C2	3200	2 C–C, C–S and N–N	C7H7FNO, C5H7N and C6H5S2
OC12C3(O)C4(O)C1(O)C1(O)C2(O)C3(O)C41O	none up to 4000	none	C8H8O8